Calculated conformers (isolated molecules, atoms numbered as in the SMILES, hydrogens last, from a machine-learned potential, ±0.4 kJ/mol):

O=C(OC1CCCCC1)c1cn[nH]n1:

conformer: shape, ΔE (kJ/mol)
- 1: O1-C2-O3-C4 -1°; C2-O3-C4-C5 156°; O1-C2-C10-C11 0°; O3 on C4 equatorial, 0.0
- 2: O1-C2-O3-C4 1°; C2-O3-C4-C5 82°; O1-C2-C10-C11 -179°; O3 on C4 equatorial, 2.2
- 3: O1-C2-O3-C4 0°; C2-O3-C4-C5 64°; O1-C2-C10-C11 0°; O3 on C4 equatorial, 10.9
- 4: O1-C2-O3-C4 0°; C2-O3-C4-C5 64°; O1-C2-C10-C11 180°; O3 on C4 equatorial, 13.0
- 5: O1-C2-O3-C4 0°; C2-O3-C4-C5 81°; O1-C2-C10-C11 1°, 24.6

O=C(OC1CCCCC1)c1cnn[nH]1:

- 1: O1-C2-O3-C4 -1°; C2-O3-C4-C5 156°; O1-C2-C10-C11 180°; O3 on C4 equatorial, 0.0
- 2: O1-C2-O3-C4 -1°; C2-O3-C4-C5 -81°; O1-C2-C10-C11 179°; O3 on C4 axial, 1.5
- 3: O1-C2-O3-C4 -1°; C2-O3-C4-C5 -81°; O1-C2-C10-C11 0°; O3 on C4 axial, 5.8
- 4: O1-C2-O3-C4 -1°; C2-O3-C4-C5 -65°; O1-C2-C10-C11 178°; O3 on C4 equatorial, 10.6

O=C(O[C@H]1CCCC[C@H]1/C=N/C1CCCCCC1)N1CCCC1:

- 1: O1-C2-O3-C4 -9°; C2-O3-C4-C5 142°; C8-C9-C10-N11 11°; C10-N11-C12-C13 -124°; O1-C2-N19-C20 171°; O3 on C4 axial; C10 on C9 equatorial, 0.0
- 2: O1-C2-O3-C4 -6°; C2-O3-C4-C5 140°; C8-C9-C10-N11 8°; C10-N11-C12-C13 33°; O1-C2-N19-C20 3°; O3 on C4 axial; C10 on C9 equatorial, 11.0
- 3: O1-C2-O3-C4 0°; C2-O3-C4-C5 81°; C8-C9-C10-N11 -128°; C10-N11-C12-C13 -124°; O1-C2-N19-C20 174°; O3 on C4 axial; C10 on C9 equatorial, 13.9
- 4: O1-C2-O3-C4 4°; C2-O3-C4-C5 82°; C8-C9-C10-N11 -118°; C10-N11-C12-C13 -121°; O1-C2-N19-C20 -177°; O3 on C4 axial; C10 on C9 equatorial, 14.1

O=C(O[C@H]1CCCC[C@@H]1/C=N\C1CCCCCC1)N1CCCC1:

- 1: O1-C2-O3-C4 -5°; C2-O3-C4-C5 143°; C8-C9-C10-N11 111°; C10-N11-C12-C13 88°; O1-C2-N19-C20 0°; O3 on C4 equatorial; C10 on C9 equatorial, 0.0
- 2: O1-C2-O3-C4 -3°; C2-O3-C4-C5 158°; C8-C9-C10-N11 160°; C10-N11-C12-C13 -114°; O1-C2-N19-C20 3°; O3 on C4 axial; C10 on C9 axial, 2.0
- 3: O1-C2-O3-C4 -2°; C2-O3-C4-C5 159°; C8-C9-C10-N11 162°; C10-N11-C12-C13 -119°; O1-C2-N19-C20 1°; O3 on C4 axial; C10 on C9 axial, 2.0
- 4: O1-C2-O3-C4 3°; C2-O3-C4-C5 83°; C8-C9-C10-N11 162°; C10-N11-C12-C13 -120°; O1-C2-N19-C20 177°; O3 on C4 axial; C10 on C9 axial, 8.6
- 5: O1-C2-O3-C4 -3°; C2-O3-C4-C5 158°; C8-C9-C10-N11 87°; C10-N11-C12-C13 95°; O1-C2-N19-C20 -179°; O3 on C4 axial; C10 on C9 axial, 14.5